## Acidities of NCCC=CCS (calculated, gas phase, 298.15 K, from a machine-learned potential, ±0.4 kcal/mol)

ion formed	atom	deprotonation enthalpy (kcal/mol)
NCCC=CC[S-]	S	348.9